**Electron affinities of radicals, calculated (isolated molecules, 298.15 K, ±2 kJ/mol)**

| radical | anion | electron affinity (kJ/mol) |
| --- | --- | --- |
| [NH]CC1CCCC(CO)N1 | [NH-]CC1CCCC(CO)N1 | 120.2 |
| NCC1CCCC(CO)[N]1 | NCC1CCCC(CO)[N-]1 | 149.7 |
| CN(C)c1ccc([O])cc1 | CN(C)c1ccc([O-])cc1 | 181.0 |
| NCC1CCCC(C[O])N1 | NCC1CCCC(C[O-])N1 | 209.7 |
| O=C(Cl)[CH]Cc1ccccc1 | O=C(Cl)[CH-]Cc1ccccc1 | 249.6 |
| C[Si](C)(C)C(=O)[CH]CC(=O)Br | C[Si](C)(C)C(=O)[CH-]CC(=O)Br | 254.0 |
| C[Si](C)(C)C(=O)C[CH]C(=O)Br | C[Si](C)(C)C(=O)C[CH-]C(=O)Br | 256.5 |
| O=S(=O)([N]c1ccoc1)c1cnsn1 | O=S(=O)([N-]c1ccoc1)c1cnsn1 | 314.0 |